**Enthalpies of homolysis (computed, gas phase, 298.15 K, from a machine-learned potential, ±0.02 eV)**

COCNC(=O)NCC1CC1:

| bond | radicals formed | enthalpy of homolysis (eV) |
| --- | --- | --- |
| C-O | methoxy radical, C[O] + [CH2]NC(=O)NCC1CC1 | 3.637 |
| C-O | methyl radical, [CH3] + [O]CNC(=O)NCC1CC1 | 3.673 |
| C-N | COCNC([NH])=O + [CH2]C1CC1 | 3.887 |
| C-N | [CH2]OC + [NH]C(=O)NCC1CC1 | 3.974 |
| C-H | COCNC(=O)N[CH]C1CC1 + hydrogen atom, [H] | 4.024 |
| C-C | [CH2]NC(=O)NCOC + [CH]1CC1 | 4.026 |
| C-N | COCN[C]=O + [NH]CC1CC1 | 4.116 |
| C-N | COC[NH] + O=[C]NCC1CC1 | 4.133 |
| C-H | [CH2]OCNC(=O)NCC1CC1 + hydrogen atom, [H] | 4.204 |
| C-H | CO[CH]NC(=O)NCC1CC1 + hydrogen atom, [H] | 4.205 |
| N-H | COCNC(=O)[N]CC1CC1 + hydrogen atom, [H] | 4.471 |
| N-H | COC[N]C(=O)NCC1CC1 + hydrogen atom, [H] | 4.512 |
| C-H | COCNC(=O)NC[C]1CC1 + hydrogen atom, [H] | 4.648 |
| C-H | COCNC(=O)NCC1[CH]C1 + hydrogen atom, [H] | 4.738 |

COCNC(=O)NCC=O:

| bond | radicals formed | enthalpy of homolysis (eV) |
| --- | --- | --- |
| C-C | [CH2]NC(=O)NCOC + formyl radical, [CH]=O | 3.375 |
| C-H | COCNC(=O)N[CH]C=O + hydrogen atom, [H] | 3.415 |
| C-O | methoxy radical, C[O] + [CH2]NC(=O)NCC=O | 3.625 |
| C-O | methyl radical, [CH3] + [O]CNC(=O)NCC=O | 3.659 |
| C-N | COCNC([NH])=O + [CH2]C=O | 3.709 |
| C-H | COCNC(=O)NC[C]=O + hydrogen atom, [H] | 3.894 |
| C-N | [CH2]OC + [NH]C(=O)NCC=O | 4.006 |
| C-H | CO[CH]NC(=O)NCC=O + hydrogen atom, [H] | 4.106 |
| C-N | COCN[C]=O + [NH]CC=O | 4.144 |
| C-N | COC[NH] + O=[C]NCC=O | 4.169 |
| C-H | [CH2]OCNC(=O)NCC=O + hydrogen atom, [H] | 4.191 |
| N-H | COC[N]C(=O)NCC=O + hydrogen atom, [H] | 4.543 |
| N-H | COCNC(=O)[N]CC=O + hydrogen atom, [H] | 4.556 |

COCNC(=O)NCCc1ccccc1:

| bond | radicals formed | enthalpy of homolysis (eV) |
| --- | --- | --- |
| C-C | [CH2]NC(=O)NCOC + benzyl radical, [CH2]c1ccccc1 | 3.162 |
| C-O | methoxy radical, C[O] + [CH2]NC(=O)NCCc1ccccc1 | 3.623 |
| C-O | methyl radical, [CH3] + [O]CNC(=O)NCCc1ccccc1 | 3.660 |
| C-H | COCNC(=O)NC[CH]c1ccccc1 + hydrogen atom, [H] | 3.891 |
| C-N | [CH2]OC + [NH]C(=O)NCCc1ccccc1 | 3.984 |
| C-N | COCNC([NH])=O + [CH2]Cc1ccccc1 | 4.076 |
| C-H | COCNC(=O)N[CH]Cc1ccccc1 + hydrogen atom, [H] | 4.092 |
| C-N | COC[NH] + O=[C]NCCc1ccccc1 | 4.156 |
| C-N | COCN[C]=O + [NH]CCc1ccccc1 | 4.169 |
| C-H | [CH2]OCNC(=O)NCCc1ccccc1 + hydrogen atom, [H] | 4.189 |
| C-H | CO[CH]NC(=O)NCCc1ccccc1 + hydrogen atom, [H] | 4.205 |
| N-H | COCNC(=O)[N]CCc1ccccc1 + hydrogen atom, [H] | 4.489 |
| N-H | COC[N]C(=O)NCCc1ccccc1 + hydrogen atom, [H] | 4.524 |
| C-C | [CH2]CNC(=O)NCOC + phenyl radical, [c]1ccccc1 | 4.536 |
| C-H | COCNC(=O)NCCc1c[c]ccc1 + hydrogen atom, [H] | 4.879 |
| C-H | COCNC(=O)NCCc1[c]cccc1 + hydrogen atom, [H] | 4.893 |
| C-H | COCNC(=O)NCCc1cc[c]cc1 + hydrogen atom, [H] | 4.896 |

COCNC(=O)NCF:

| bond | radicals formed | enthalpy of homolysis (eV) |
| --- | --- | --- |
| C-O | methoxy radical, C[O] + [CH2]NC(=O)NCF | 3.666 |
| C-O | methyl radical, [CH3] + [O]CNC(=O)NCF | 3.704 |
| C-N | [CH2]OC + [NH]C(=O)NCF | 4.058 |
| C-N | COCN[C]=O + [NH]CF | 4.114 |
| C-H | CO[CH]NC(=O)NCF + hydrogen atom, [H] | 4.199 |
| C-N | COC[NH] + O=[C]NCF | 4.218 |
| C-N | COCNC([NH])=O + [CH2]F | 4.255 |
| C-H | [CH2]OCNC(=O)NCF + hydrogen atom, [H] | 4.259 |
| C-H | COCNC(=O)N[CH]F + hydrogen atom, [H] | 4.315 |
| N-H | COCNC(=O)[N]CF + hydrogen atom, [H] | 4.594 |
| N-H | COC[N]C(=O)NCF + hydrogen atom, [H] | 4.605 |
| C-F | [CH2]NC(=O)NCOC + fluorine atom, [F] | 4.796 |

COCNC(=O)NCOC(C)=O:

| bond | radicals formed | enthalpy of homolysis (eV) |
| --- | --- | --- |
| C-O | methoxy radical, C[O] + [CH2]NC(=O)NCOC(C)=O | 3.639 |
| C-O | methyl radical, [CH3] + CC(=O)OCNC(=O)NC[O] | 3.667 |
| C-O | [CH2]NC(=O)NCOC + CC([O])=O | 3.775 |
| C-N | [CH2]OC + CC(=O)OCNC([NH])=O | 4.041 |
| C-C | COCNC(=O)NCO[C]=O + methyl radical, [CH3] | 4.118 |
| C-H | CO[CH]NC(=O)NCOC(C)=O + hydrogen atom, [H] | 4.158 |
| C-N | COCNC([NH])=O + [CH2]OC(C)=O | 4.164 |
| C-H | [CH2]OCNC(=O)NCOC(C)=O + hydrogen atom, [H] | 4.194 |
| C-N | COC[NH] + CC(=O)OCN[C]=O | 4.200 |
| C-N | COCN[C]=O + CC(=O)OC[NH] | 4.233 |
| C-H | [CH2]C(=O)OCNC(=O)NCOC + hydrogen atom, [H] | 4.272 |
| C-H | COCNC(=O)N[CH]OC(C)=O + hydrogen atom, [H] | 4.276 |
| C-O | COCNC(=O)NC[O] + acetyl radical, C[C]=O | 4.385 |
| N-H | COC[N]C(=O)NCOC(C)=O + hydrogen atom, [H] | 4.591 |
| N-H | COCNC(=O)[N]COC(C)=O + hydrogen atom, [H] | 4.627 |

CS(=O)(=O)CNC(=O)NCC#N:

| bond | radicals formed | enthalpy of homolysis (eV) |
| --- | --- | --- |
| C-S | C[S](=O)=O + [CH2]NC(=O)NCC#N | 2.907 |
| C-S | methyl radical, [CH3] + N#CCNC(=O)NC[S](=O)=O | 3.139 |
| C-N | CS(=O)(=O)CNC([NH])=O + [CH2]C#N | 3.543 |
| C-H | CS(=O)(=O)CNC(=O)N[CH]C#N + hydrogen atom, [H] | 3.711 |
| C-H | CS(=O)(=O)[CH]NC(=O)NCC#N + hydrogen atom, [H] | 4.077 |
| C-N | [CH2]S(C)(=O)=O + N#CCNC([NH])=O | 4.168 |
| C-N | CS(=O)(=O)CN[C]=O + N#CC[NH] | 4.191 |
| C-N | CS(=O)(=O)C[NH] + N#CCN[C]=O | 4.240 |
| C-H | [CH2]S(=O)(=O)CNC(=O)NCC#N + hydrogen atom, [H] | 4.531 |
| N-H | CS(=O)(=O)CNC(=O)[N]CC#N + hydrogen atom, [H] | 4.557 |
| N-H | CS(=O)(=O)C[N]C(=O)NCC#N + hydrogen atom, [H] | 4.619 |
| C-C | [CH2]NC(=O)NCS(C)(=O)=O + [C]#N | 4.805 |